Electron affinities of radicals, calculated (gas phase, 298.15 K, from a machine-learned potential, ±2 kJ/mol)

radical: anion; electron affinity (kJ/mol)
[CH2]C(=O)NCSC: [CH2-]C(=O)NCSC; 169
C[Si](C)(C)CC(=O)N[CH]C#N: C[Si](C)(C)CC(=O)N[CH-]C#N; 172
C[Si](C)(C)CNC(=O)[CH]Br: C[Si](C)(C)CNC(=O)[CH-]Br; 181
C[Si](C)(C)[CH]C(=O)NCC1CO1: C[Si](C)(C)[CH-]C(=O)NCC1CO1; 200
C[Si](C)(C)[CH]C(=O)NCC#N: C[Si](C)(C)[CH-]C(=O)NCC#N; 237
C[Si](C)(C)C[N]C(=O)CBr: C[Si](C)(C)C[N-]C(=O)CBr; 277
CSC[N]C(C)=O: CSC[N-]C(C)=O; 281
C[Si](C)(C)CC(=O)[N]CC1CO1: C[Si](C)(C)CC(=O)[N-]CC1CO1; 289
C[Si](C)(C)CC(=O)[N]CC#N: C[Si](C)(C)CC(=O)[N-]CC#N; 330